Tautomers, computed (gas phase, 298.15 K, ±2 kJ/mol)

| tautomer A | tautomer B | ΔH (A to B) (kJ/mol) | ΔG (A to B) (kJ/mol) |
| --- | --- | --- | --- |
| CC(=O)OC(N)C(O)=NCO | CC(=O)OC(N)C(=O)NCO | -64 | -64 |
| C=C(O)OC(N)C(O)=NCO | CC(=O)OC(N)C(=O)NCO | -162 | -168 |
| CC(=O)OC(=N)C(O)NCO | CC(=O)OC(N)C(=O)NCO | -81 | -82 |
| CC(=O)OC(N)=C(O)NCO | CC(=O)OC(N)C(=O)NCO | -109 | -109 |
| C=C(O)OC(N)C(=O)NCS | CC(=O)OC(N)C(=O)NCS | -98 | -103 |
| C=C(O)OC(N)=C(O)NCS | CC(=O)OC(N)C(=O)NCS | -205 | -206 |
| CC(=O)OC(=N)C(O)NCS | CC(=O)OC(N)C(=O)NCS | -95 | -93 |
| CC(=O)OC(N)C(O)=NCS | CC(=O)OC(N)C(=O)NCS | -53 | -54 |
| CC(=O)OCNC(O)C(=N)C#N | CC(=O)OCNC(=O)C(N)C#N | -93 | -93 |
| C=C(O)OCNC(=O)C(N)C#N | CC(=O)OCNC(=O)C(N)C#N | -114 | -117 |
| C=C(O)OCNC(O)=C(N)C#N | CC(=O)OCNC(=O)C(N)C#N | -164 | -167 |
| C=C(O)OCN=C(O)C(N)C#N | CC(=O)OCNC(=O)C(N)C#N | -173 | -177 |
| C=C(O)OCNC(O)=C(N)C(F)(F)F | CC(=O)OCNC(=O)C(N)C(F)(F)F | -185 | -187 |
| CC(=O)OCN=C(O)C(N)C(F)(F)F | CC(=O)OCNC(=O)C(N)C(F)(F)F | -57 | -60 |
| CC(=O)OCNC(O)=C(N)C(F)(F)F | CC(=O)OCNC(=O)C(N)C(F)(F)F | -68 | -70 |
| C=C(O)OCNC(O)C(=N)C(F)(F)F | CC(=O)OCNC(=O)C(N)C(F)(F)F | -224 | -226 |
| C=C(O)OCNC(O)=C(N)C(=N)O | CC(=O)OCNC(=O)C(N)C(N)=O | -241 | -244 |
| CC(=O)OCNC(=O)C(=N)C(N)O | CC(=O)OCNC(=O)C(N)C(N)=O | -96 | -96 |
| CC(=O)OCNC(O)=C(N)C(N)=O | CC(=O)OCNC(=O)C(N)C(N)=O | -53 | -56 |
| C=C(O)OCNC(O)C(=N)C(N)=O | CC(=O)OCNC(=O)C(N)C(N)=O | -206 | -211 |
| CC(=O)OCNC(O)C(N)=CN | CC(=O)OCNC(=O)C(N)CN | -98 | -96 |
| C=C(O)OCNC(O)C(N)=CN | CC(=O)OCNC(=O)C(N)CN | -210 | -212 |
| C=C(O)OCNC(=O)C(N)CN | CC(=O)OCNC(=O)C(N)CN | -118 | -123 |
| CC(=O)OCNC(O)C(=N)CN | CC(=O)OCNC(=O)C(N)CN | -96 | -95 |